Conformers of C=CC(=O)[C@@H]1C[C@](/C=N\O)(B(O)O)CCO1 (calculated, gas phase, atoms numbered as in the SMILES, hydrogens last, from a machine-learned potential, ±0.1 kcal/mol):

conformer	shape	relative energy (kcal/mol)
1	C1-C2-C3-O4 2°; C2-C3-C5-C6 118°; C6-C7-C8-N9 -73°; C8-N9-O10-H24 -176°; C6-C7-B11-O12 -7°; C3 on C5 equatorial; C8 on C7 axial; B11 on C7 equatorial	0.00
2	C1-C2-C3-O4 169°; C2-C3-C5-C6 -70°; C6-C7-C8-N9 -53°; C8-N9-O10-H24 -179°; C6-C7-B11-O12 -132°; C3 on C5 axial; C8 on C7 equatorial; B11 on C7 axial; hydrogen bond O13-H···O10 1.94 Å	1.75
3	C1-C2-C3-O4 -1°; C2-C3-C5-C6 -73°; C6-C7-C8-N9 -168°; C8-N9-O10-H24 174°; C6-C7-B11-O12 -110°; C3 on C5 equatorial; C8 on C7 axial; B11 on C7 equatorial	2.49
4	C1-C2-C3-O4 176°; C2-C3-C5-C6 83°; C6-C7-C8-N9 -75°; C8-N9-O10-H24 -174°; C6-C7-B11-O12 -19°; C3 on C5 equatorial; C8 on C7 axial; B11 on C7 equatorial	4.14
5	C1-C2-C3-O4 -3°; C2-C3-C5-C6 -73°; C6-C7-C8-N9 -169°; C8-N9-O10-H24 174°; C6-C7-B11-O12 -95°; C3 on C5 equatorial; C8 on C7 axial; B11 on C7 equatorial	5.29